Calculated forces (±0.009 eV/Å), one bond to hydrogen stretched or pressed. Atoms in the order of the SMILES, hydrogens last

molecule	bond	relaxed length (Å)	length (Å)	force on H, away from its neighbour (eV/Å)	energy above the relaxed shape (eV)
N#Cc1ccc(C=C=CC(N)=O)cc1	C13–H21	1.080	1.296	-4.173	0.548
COCc1ccc(CO)cc1	C6–H18	1.082	1.407	-4.695	1.030